Distorted molecules, calculated positions (Å) and forces (kJ/mol/Å, ±0.9). Atoms in the order of the SMILES, hydrogens last

# O=C(O)[C@H]1[C@H]2CCC[C@H]21

Energy above the relaxed shape: 97.5 kJ/mol

atom,x (Å),y (Å),z (Å),Fx (kJ/mol/Å),Fy (kJ/mol/Å),Fz (kJ/mol/Å)
O1,-1.019,-0.249,-1.677,4.0,-35.0,-50.8
C2,-1.744,0.012,-0.747,258.8,36.7,62.1
O3,-3.039,0.159,-0.889,-128.2,50.2,212.0
C4,-1.196,0.270,0.651,-97.9,-87.4,-189.7
C5,0.041,-0.508,1.187,-276.9,-246.8,406.0
C6,0.902,-1.336,0.323,23.1,84.5,-38.0
C7,1.652,-0.349,-0.549,-5.2,151.3,-10.1
C8,1.076,1.093,-0.191,333.4,-47.8,-66.8
C9,0.163,0.868,0.901,-141.6,412.0,248.0
H10,-3.329,-0.030,-1.759,4.6,-31.9,-138.2
H11,-2.010,0.515,1.304,16.2,-3.5,65.2
H12,-0.235,-0.936,2.268,97.4,110.5,-229.6
H13,1.536,-1.884,0.966,77.3,-72.6,45.7
H14,0.322,-1.977,-0.262,-72.1,-123.6,-86.2
H15,1.537,-0.477,-1.588,-65.7,-54.0,-112.1
H16,2.718,-0.415,-0.451,59.2,18.2,67.1
H17,1.911,1.744,0.123,-20.5,-33.6,30.0
H18,0.711,1.631,-1.021,-85.8,13.7,-106.8
H19,0.114,1.689,1.703,19.8,-141.2,-107.8

# CP(C)COC(=N)Cc1ccc(Cl)cc1

Energy above the relaxed shape: 75.0 kJ/mol

atom,x (Å),y (Å),z (Å),Fx (kJ/mol/Å),Fy (kJ/mol/Å),Fz (kJ/mol/Å)
C1,2.251,0.410,1.123,-103.8,60.4,-135.0
P2,3.107,-0.550,-0.155,23.8,-82.6,-21.6
C3,3.126,0.636,-1.552,-125.4,-115.6,-107.4
C4,1.694,-1.674,-0.680,158.1,65.0,-33.5
O5,0.557,-0.904,-1.004,103.7,26.0,36.5
C6,-0.552,-1.589,-1.215,-107.5,-105.9,-27.4
N7,-0.692,-2.849,-1.295,-346.0,208.9,-44.8
C8,-1.690,-0.657,-1.351,-116.3,141.8,-292.7
C9,-1.900,0.203,-0.145,42.0,-110.2,-5.1
C10,-1.594,1.535,-0.107,4.7,86.5,-42.0
C11,-1.769,2.279,1.069,113.1,131.6,-191.0
C12,-2.202,1.672,2.192,-87.9,-180.3,153.1
Cl13,-2.423,2.556,3.655,1.5,30.4,19.4
C14,-2.516,0.292,2.227,139.7,57.0,-373.4
C15,-2.302,-0.447,1.005,-135.8,64.8,242.3
H16,1.300,0.807,0.702,50.7,-8.4,39.1
H17,2.872,1.218,1.442,40.1,57.3,16.9
H18,2.028,-0.187,1.965,-20.8,-73.6,88.1
H19,3.768,1.442,-1.336,77.5,92.6,32.9
H20,3.514,0.129,-2.481,-47.8,45.8,90.0
H21,2.096,1.023,-1.723,67.8,-19.5,-8.6
H22,2.059,-2.278,-1.527,-27.8,26.3,2.7
H23,1.529,-2.363,0.133,-37.1,-16.9,45.4
H24,0.091,-3.332,-1.100,336.7,-202.2,55.1
H25,-2.636,-1.190,-1.613,86.4,7.6,34.9
H26,-1.489,0.011,-2.305,-22.8,-103.6,178.8
H27,-1.247,1.989,-1.047,-11.6,5.3,66.3
H28,-1.481,3.341,1.040,-34.5,-58.3,27.2
H29,-2.881,-0.193,3.061,-59.9,-65.6,161.6
H30,-2.622,-1.496,0.990,39.3,35.2,-7.7

# C[S@](=O)/C=C/[C@@H]1C[C@@H]1Oc1ccccc1

Energy above the relaxed shape: 46.3 kJ/mol

atom,x (Å),y (Å),z (Å),Fx (kJ/mol/Å),Fy (kJ/mol/Å),Fz (kJ/mol/Å)
C1,-2.135,-0.696,2.150,-47.9,13.7,-86.4
S2,-3.009,0.533,1.082,10.1,-142.3,-28.9
O3,-3.289,-0.217,-0.182,-3.4,50.5,41.0
C4,-1.603,1.544,0.785,85.1,5.8,-97.7
C5,-1.016,1.522,-0.434,-107.8,8.3,93.1
C6,0.147,2.304,-0.815,2.1,19.7,24.4
C7,0.405,2.532,-2.314,15.5,294.1,4.3
C8,1.202,1.583,-1.606,191.6,-71.5,114.1
O9,1.019,0.261,-1.914,-21.7,-195.4,51.4
C10,1.169,-0.690,-0.868,-80.2,85.8,-97.7
C11,0.670,-1.991,-1.168,110.9,91.9,-14.2
C12,0.820,-2.975,-0.218,7.9,87.8,108.0
C13,1.342,-2.641,1.085,-74.6,-49.3,-214.8
C14,1.762,-1.365,1.354,-69.8,33.5,-190.5
C15,1.665,-0.338,0.378,-15.0,-155.5,-8.2
H16,-1.306,-1.130,1.600,1.4,8.7,-28.4
H17,-1.764,-0.157,2.984,26.7,33.0,97.1
H18,-2.839,-1.479,2.429,-8.5,23.0,4.1
H19,-1.237,2.145,1.605,-4.5,6.2,12.6
H20,-1.491,0.902,-1.184,5.4,-17.6,-2.9
H21,0.492,3.041,-0.082,-8.9,-19.0,-46.5
H22,-0.347,2.192,-2.982,-41.0,-24.8,-39.9
H23,0.860,3.539,-2.534,-52.8,-133.4,-1.0
H24,2.241,1.811,-1.344,-27.4,15.9,-19.2
H25,0.327,-2.186,-2.184,-9.3,5.7,37.7
H26,0.460,-3.961,-0.446,5.6,-28.6,14.5
H27,1.366,-3.437,1.779,23.5,-41.6,83.0
H28,2.140,-1.128,2.284,71.4,44.1,179.4
H29,1.979,0.653,0.597,15.8,51.6,11.2

# Fc1ccc(/C=C\C=C/Cc2ccccc2)cc1

Energy above the relaxed shape: 284.1 kJ/mol

atom,x (Å),y (Å),z (Å),Fx (kJ/mol/Å),Fy (kJ/mol/Å),Fz (kJ/mol/Å)
F1,3.671,5.750,0.740,55.0,111.3,49.0
C2,2.725,4.888,0.358,267.4,-41.5,-18.6
C3,1.427,5.248,0.616,12.2,-304.6,-195.8
C4,0.479,4.355,0.129,-5.7,271.2,190.2
C5,0.754,3.173,-0.388,200.7,-483.5,-312.4
C6,-0.257,2.223,-0.932,-268.5,614.1,42.1
C7,-0.301,0.961,-0.839,78.6,-593.8,115.2
C8,0.685,0.063,-0.167,-226.0,-374.3,-266.6
C9,0.736,-1.349,-0.292,37.8,378.2,72.2
C10,-0.196,-2.170,-1.082,153.1,-246.6,-10.8
C11,-1.056,-3.056,-0.166,31.9,514.7,-110.4
C12,-1.095,-4.347,-0.356,-119.5,-514.4,104.6
C13,-1.922,-5.145,0.517,-2.2,-147.7,-94.0
C14,-2.719,-4.573,1.500,103.3,54.0,-199.1
C15,-2.688,-3.178,1.544,-136.9,147.3,288.6
C16,-1.893,-2.375,0.744,11.2,-265.9,62.1
C17,2.075,2.770,-0.659,369.7,409.8,171.4
C18,3.263,3.755,-0.254,-928.8,-197.7,-8.5
H19,1.178,6.160,0.995,-44.4,210.7,106.0
H20,-0.523,4.578,0.253,-183.4,62.7,19.9
H21,-1.286,2.688,-1.212,193.2,-41.2,7.5
H22,-1.184,0.440,-1.158,-28.1,-2.0,-33.0
H23,1.416,0.501,0.364,231.0,137.3,186.5
H24,1.538,-1.843,0.275,-48.2,7.7,-27.2
H25,0.446,-2.890,-1.711,-86.7,94.2,68.6
H26,-0.769,-1.610,-1.776,-66.3,59.6,-43.6
H27,-0.538,-4.919,-1.102,2.0,61.3,13.8
H28,-1.995,-6.268,0.323,26.6,160.4,35.6
H29,-3.410,-5.143,2.059,-35.2,-43.0,66.6
H30,-3.273,-2.700,2.432,87.7,-61.8,-183.0
H31,-1.794,-1.360,0.985,8.5,121.9,-17.1
H32,2.419,1.913,-1.188,-42.2,-61.1,-24.6
H33,4.171,3.455,-0.530,352.4,-37.1,-55.2

# CN(C)c1cc(C2CC2)no1

Energy above the relaxed shape: 60.6 kJ/mol

atom,x (Å),y (Å),z (Å),Fx (kJ/mol/Å),Fy (kJ/mol/Å),Fz (kJ/mol/Å)
C1,-0.464,2.268,-1.659,-2.6,0.6,-1.9
N2,-0.229,0.910,-2.103,0.1,1.5,-1.7
C3,-1.002,0.494,-3.262,1.5,-2.9,0.0
C4,-0.068,-0.001,-1.099,0.1,-1.3,1.8
C5,0.158,0.133,0.242,0.7,2.0,-0.6
C6,0.309,-1.210,0.683,-24.2,10.0,14.7
C7,0.587,-1.697,2.041,-17.4,0.9,132.9
C8,0.015,-0.995,3.324,295.6,556.5,-793.4
C9,1.524,-0.909,2.923,-114.2,-74.6,60.4
N10,0.173,-2.074,-0.291,-1.5,-2.6,0.6
O11,-0.076,-1.295,-1.446,3.2,0.3,3.7
H12,-0.436,2.927,-2.523,0.5,-1.1,1.0
H13,0.323,2.570,-0.972,1.0,0.6,1.1
H14,-1.433,2.380,-1.158,1.2,0.0,-0.4
H15,-0.676,-0.488,-3.588,-0.2,1.4,0.3
H16,-2.075,0.455,-3.046,-2.2,0.0,0.8
H17,-0.829,1.207,-4.064,0.4,1.0,-0.5
H18,0.202,1.036,0.821,0.5,-0.3,0.5
H19,0.619,-2.772,2.124,16.4,-6.0,-12.7
H20,-0.515,-0.035,3.011,40.7,-149.4,90.7
H21,-0.284,-1.497,4.072,-192.3,-345.8,500.2
H22,2.184,-1.468,3.567,15.8,-5.0,-13.9
H23,1.944,-0.006,2.505,-22.8,14.2,16.4

# C=C[C@H](CN)O/C=C/N(C)C

Energy above the relaxed shape: 200.6 kJ/mol

atom,x (Å),y (Å),z (Å),Fx (kJ/mol/Å),Fy (kJ/mol/Å),Fz (kJ/mol/Å)
C1,-2.634,0.202,-2.086,-23.6,50.5,253.8
C2,-1.433,0.764,-2.057,139.5,-85.9,-510.9
C3,-0.776,1.451,-0.990,126.2,35.4,197.5
C4,-0.470,2.939,-1.297,-682.0,-43.8,549.2
N5,0.136,3.688,-0.241,-338.2,194.4,86.4
O6,0.540,0.874,-0.671,-15.3,218.1,-132.4
C7,0.567,-0.376,-0.246,-432.7,-277.8,-46.6
C8,1.303,-0.746,0.770,393.2,207.7,164.5
N9,1.566,-1.973,1.340,-59.7,19.2,-400.5
C10,0.659,-2.942,0.877,-167.8,-291.8,-5.5
C11,1.845,-1.988,2.669,-99.6,-250.2,324.2
H12,-3.105,-0.284,-2.889,-16.2,-31.7,-98.2
H13,-3.193,0.221,-1.128,13.6,-9.6,-65.4
H14,-0.801,0.747,-3.089,-136.9,1.7,232.2
H15,-1.403,1.309,-0.098,14.5,46.8,19.4
H16,-1.528,3.400,-1.518,188.0,-67.1,25.0
H17,0.038,2.994,-2.091,393.3,39.2,-591.5
H18,0.905,3.235,0.056,330.8,-172.0,102.4
H19,-0.467,3.735,0.626,65.1,-6.2,-156.7
H20,-0.341,-1.049,-0.557,183.9,113.7,12.5
H21,2.097,0.025,1.081,-130.3,-86.4,-20.3
H22,-0.403,-2.729,1.180,54.9,-4.6,5.4
H23,0.577,-3.104,-0.228,64.6,61.4,75.6
H24,0.900,-3.972,1.294,-14.6,123.2,-29.9
H25,2.581,-1.296,2.944,110.3,91.1,29.1
H26,2.165,-3.043,2.929,-2.3,117.6,-1.8
H27,0.938,-1.808,3.305,41.3,7.3,-17.5